Computed isomers (gas phase, 298.15 K)

C17H22N4O2S (±1.4 kJ/mol):

isomer,enthalpy above the lowest of these (kJ/mol)
O=S(=O)(c1nncc2ccccc12)[C@H]1CCN[C@@H]2NCC[C@@H]2CC1,15.5
O=S(=O)(c1nncc2ccccc12)[C@H]1CCN[C@H]2NCC[C@@H]2CC1,13.4
O=S(=O)(c1nncc2ccccc12)[C@H]1CCN[C@@H]2NCC[C@H]2CC1,14.5
O=S(=O)(c1nncc2ccccc12)[C@H]1CCN[C@H]2NCC[C@H]2CC1,0.0

C11H21NO (±1 kJ/mol):

isomer,enthalpy above the lowest of these (kJ/mol)
CN(C)[C@]12CCCC[C@H]1OCCC2,2.1
CN(C)[C@]12CCCC[C@@H]1OCCC2,0.0

C10H11F2N5O2 (±3 kJ/mol):

isomer,enthalpy above the lowest of these (kJ/mol)
NC(=O)[C@H](C(=O)c1cnc[nH]1)[N@@]1[C@H]2CN[C@]21C(F)F,0.0
ONc1cc(COCc2cc[nH]n2)c(C(F)F)nn1,174.1

C10H10Cl2F5NO3 (±1.3 kJ/mol):

isomer,enthalpy above the lowest of these (kJ/mol)
NC(=O)[C@]1(OC(F)(F)F)COC(Cl)(Cl)C[C@H]2[C@H](C(F)F)[C@H]21,0.0
NC(=O)[C@]1(OC(F)(F)F)COC(Cl)(Cl)C[C@H]2[C@@H](C(F)F)[C@H]21,12.6
NC(=O)[C@]1(OC(F)(F)F)COC(Cl)(Cl)C[C@@H]2[C@H](C(F)F)[C@H]21,52.5
NC(=O)[C@]1(OC(F)(F)F)COC(Cl)(Cl)C[C@H]2[C@H](C(F)F)[C@@H]21,45.7

C17H18BNO4 (±4 kJ/mol):

isomer,enthalpy above the lowest of these (kJ/mol)
COC(=O)c1c(B(O)O)cc2ccc(C(C)C)c(C#N)c2c1C,0.0
O=C(c1cccnc1)[C@]1([C@H](O)c2ccccc2)CC[C@H]1B(O)O,136.4

C17H27ClO3S (±1.3 kJ/mol):

isomer,enthalpy above the lowest of these (kJ/mol)
CCO[C@H]1CC[C@H](C)CCC[C@]1(CCO)Sc1ccc(Cl)o1,22.7
CCO[C@H]1CC[C@@H](C)CCC[C@]1(CCO)Sc1ccc(Cl)o1,0.0
CCO[C@H]1CC[C@H](C)CCC[C@@]1(CCO)Sc1ccc(Cl)o1,13.6
CCO[C@H]1CC[C@@H](C)CCC[C@@]1(CCO)Sc1ccc(Cl)o1,28.6